# Bond lengths and angles (calculated, isolated molecules, atoms numbered as in the SMILES, hydrogens last)

## C=C[C@]1(C(=O)[C@H]2CSC[C@H](/C=N/O)C2)CC[C@@H]2C[C@@H](CC)[C@H]2N1

{"bond": "C1=C2", "length_angstrom": 1.331}
{"bond": "C2-C3", "length_angstrom": 1.515}
{"bond": "C3-C4", "length_angstrom": 1.535}
{"bond": "C4=O5", "length_angstrom": 1.212}
{"bond": "C4-C6", "length_angstrom": 1.518}
{"bond": "C6-C7", "length_angstrom": 1.533}
{"bond": "C7-S8", "length_angstrom": 1.801}
{"bond": "S8-C9", "length_angstrom": 1.806}
{"bond": "C9-C10", "length_angstrom": 1.526}
{"bond": "C10-C11", "length_angstrom": 1.501}
{"bond": "C11=N12", "length_angstrom": 1.271}
{"bond": "N12-O13", "length_angstrom": 1.402}
{"bond": "C10-C14", "length_angstrom": 1.532}
{"bond": "C3-C15", "length_angstrom": 1.573}
{"bond": "C15-C16", "length_angstrom": 1.542}
{"bond": "C16-C17", "length_angstrom": 1.509}
{"bond": "C17-C18", "length_angstrom": 1.545}
{"bond": "C18-C19", "length_angstrom": 1.567}
{"bond": "C19-C20", "length_angstrom": 1.519}
{"bond": "C20-C21", "length_angstrom": 1.524}
{"bond": "C19-C22", "length_angstrom": 1.547}
{"bond": "C22-N23", "length_angstrom": 1.444}
{"bond": "N23-C3", "length_angstrom": 1.466}
{"bond": "C14-C6", "length_angstrom": 1.529}
{"bond": "C22-C17", "length_angstrom": 1.519}

{"angle": "C1-C2-C3", "value_degrees": 124.4}
{"angle": "C2-C3-C4", "value_degrees": 109.9}
{"angle": "C2-C3-C15", "value_degrees": 109.6}
{"angle": "C2-C3-N23", "value_degrees": 110.3}
{"angle": "C4-C3-C15", "value_degrees": 104.0}
{"angle": "C4-C3-N23", "value_degrees": 107.3}
{"angle": "C15-C3-N23", "value_degrees": 115.4}
{"angle": "C3-C4-O5", "value_degrees": 120.7}
{"angle": "C3-C4-C6", "value_degrees": 118.8}
{"angle": "O5-C4-C6", "value_degrees": 120.5}
{"angle": "C4-C6-C7", "value_degrees": 108.1}
{"angle": "C4-C6-C14", "value_degrees": 109.9}
{"angle": "C7-C6-C14", "value_degrees": 110.8}
{"angle": "C6-C7-S8", "value_degrees": 111.5}

## C=C[C@]1(C(=O)[C@H]2CSC[C@@H](/C=N/O)C2)CC[C@H]2C[C@H](CC)[C@H]2N1

{"bond": "C1=C2", "length_angstrom": 1.331}
{"bond": "C2-C3", "length_angstrom": 1.512}
{"bond": "C3-C4", "length_angstrom": 1.535}
{"bond": "C4=O5", "length_angstrom": 1.213}
{"bond": "C4-C6", "length_angstrom": 1.518}
{"bond": "C6-C7", "length_angstrom": 1.533}
{"bond": "C7-S8", "length_angstrom": 1.802}
{"bond": "S8-C9", "length_angstrom": 1.804}
{"bond": "C9-C10", "length_angstrom": 1.523}
{"bond": "C10-C11", "length_angstrom": 1.498}
{"bond": "C11=N12", "length_angstrom": 1.272}
{"bond": "N12-O13", "length_angstrom": 1.402}
{"bond": "C10-C14", "length_angstrom": 1.533}
{"bond": "C3-C15", "length_angstrom": 1.564}
{"bond": "C15-C16", "length_angstrom": 1.524}
{"bond": "C16-C17", "length_angstrom": 1.521}
{"bond": "C17-C18", "length_angstrom": 1.547}
{"bond": "C18-C19", "length_angstrom": 1.554}
{"bond": "C19-C20", "length_angstrom": 1.518}
{"bond": "C20-C21", "length_angstrom": 1.522}
{"bond": "C19-C22", "length_angstrom": 1.542}
{"bond": "C22-N23", "length_angstrom": 1.450}
{"bond": "N23-C3", "length_angstrom": 1.453}
{"bond": "C14-C6", "length_angstrom": 1.527}
{"bond": "C22-C17", "length_angstrom": 1.558}

{"angle": "C1-C2-C3", "value_degrees": 124.2}
{"angle": "C2-C3-C4", "value_degrees": 110.7}
{"angle": "C2-C3-C15", "value_degrees": 108.9}
{"angle": "C2-C3-N23", "value_degrees": 111.3}
{"angle": "C4-C3-C15", "value_degrees": 105.4}
{"angle": "C4-C3-N23", "value_degrees": 107.5}
{"angle": "C15-C3-N23", "value_degrees": 112.9}
{"angle": "C3-C4-O5", "value_degrees": 120.8}
{"angle": "C3-C4-C6", "value_degrees": 118.7}
{"angle": "O5-C4-C6", "value_degrees": 120.5}
{"angle": "C4-C6-C7", "value_degrees": 107.7}
{"angle": "C4-C6-C14", "value_degrees": 110.3}
{"angle": "C7-C6-C14", "value_degrees": 111.3}
{"angle": "C6-C7-S8", "value_degrees": 111.9}

## CC(=O)OCSCC1CCC1

{"bond": "C1-C2", "length_angstrom": 1.499}
{"bond": "C2=O3", "length_angstrom": 1.204}
{"bond": "C2-O4", "length_angstrom": 1.349}
{"bond": "O4-C5", "length_angstrom": 1.440}
{"bond": "C5-S6", "length_angstrom": 1.779}
{"bond": "S6-C7", "length_angstrom": 1.810}
{"bond": "C7-C8", "length_angstrom": 1.511}
{"bond": "C8-C9", "length_angstrom": 1.542}
{"bond": "C9-C10", "length_angstrom": 1.545}
{"bond": "C10-C11", "length_angstrom": 1.544}
{"bond": "C11-C8", "length_angstrom": 1.548}

{"angle": "C1-C2-O3", "value_degrees": 125.8}
{"angle": "C1-C2-O4", "value_degrees": 110.9}
{"angle": "O3-C2-O4", "value_degrees": 123.3}
{"angle": "C2-O4-C5", "value_degrees": 114.3}
{"angle": "O4-C5-S6", "value_degrees": 110.6}
{"angle": "C5-S6-C7", "value_degrees": 101.0}
{"angle": "S6-C7-C8", "value_degrees": 114.6}
{"angle": "C7-C8-C9", "value_degrees": 118.9}
{"angle": "C7-C8-C11", "value_degrees": 118.0}
{"angle": "C9-C8-C11", "value_degrees": 88.3}
{"angle": "C8-C9-C10", "value_degrees": 88.2}
{"angle": "C9-C10-C11", "value_degrees": 88.3}
{"angle": "C10-C11-C8", "value_degrees": 88.0}

## CP(C)/C(=N/c1c(OC/C=N/O)ccnc1Br)c1cnsn1

{"bond": "C1-P2", "length_angstrom": 1.840}
{"bond": "P2-C3", "length_angstrom": 1.828}
{"bond": "P2-C4", "length_angstrom": 1.831}
{"bond": "C4=N5", "length_angstrom": 1.282}
{"bond": "N5-C6", "length_angstrom": 1.403}
{"bond": "C6:C7", "length_angstrom": 1.405}
{"bond": "C7-O8", "length_angstrom": 1.348}
{"bond": "O8-C9", "length_angstrom": 1.425}
{"bond": "C9-C10", "length_angstrom": 1.488}
{"bond": "C10=N11", "length_angstrom": 1.272}
{"bond": "N11-O12", "length_angstrom": 1.393}
{"bond": "C7:C13", "length_angstrom": 1.390}
{"bond": "C13:C14", "length_angstrom": 1.389}
{"bond": "C14:N15", "length_angstrom": 1.333}
{"bond": "N15:C16", "length_angstrom": 1.320}
{"bond": "C16-Br17", "length_angstrom": 1.892}
{"bond": "C4-C18", "length_angstrom": 1.483}
{"bond": "C18:C19", "length_angstrom": 1.426}
{"bond": "C19:N20", "length_angstrom": 1.320}
{"bond": "N20:S21", "length_angstrom": 1.627}
{"bond": "S21:N22", "length_angstrom": 1.626}
{"bond": "C16:C6", "length_angstrom": 1.392}
{"bond": "N22:C18", "length_angstrom": 1.326}

{"angle": "C1-P2-C3", "value_degrees": 100.9}
{"angle": "C1-P2-C4", "value_degrees": 99.1}
{"angle": "C3-P2-C4", "value_degrees": 99.0}
{"angle": "P2-C4-N5", "value_degrees": 119.5}
{"angle": "P2-C4-C18", "value_degrees": 116.8}
{"angle": "N5-C4-C18", "value_degrees": 123.7}
{"angle": "C4-N5-C6", "value_degrees": 120.4}
{"angle": "N5-C6-C7", "value_degrees": 121.3}
{"angle": "N5-C6-C16", "value_degrees": 122.1}
{"angle": "C7-C6-C16", "value_degrees": 116.4}
{"angle": "C6-C7-O8", "value_degrees": 115.7}
{"angle": "C6-C7-C13", "value_degrees": 119.1}
{"angle": "O8-C7-C13", "value_degrees": 125.1}
{"angle": "C7-O8-C9", "value_degrees": 117.4}

## CC(=O)CC(=O)N(C)CCN

{"bond": "C1-C2", "length_angstrom": 1.501}
{"bond": "C2=O3", "length_angstrom": 1.211}
{"bond": "C2-C4", "length_angstrom": 1.523}
{"bond": "C4-C5", "length_angstrom": 1.519}
{"bond": "C5=O6", "length_angstrom": 1.225}
{"bond": "C5-N7", "length_angstrom": 1.360}
{"bond": "N7-C8", "length_angstrom": 1.450}
{"bond": "N7-C9", "length_angstrom": 1.452}
{"bond": "C9-C10", "length_angstrom": 1.523}
{"bond": "C10-N11", "length_angstrom": 1.460}

{"angle": "C1-C2-O3", "value_degrees": 122.8}
{"angle": "C1-C2-C4", "value_degrees": 116.5}
{"angle": "O3-C2-C4", "value_degrees": 120.7}
{"angle": "C2-C4-C5", "value_degrees": 112.6}
{"angle": "C4-C5-O6", "value_degrees": 120.4}
{"angle": "C4-C5-N7", "value_degrees": 117.1}
{"angle": "O6-C5-N7", "value_degrees": 122.5}
{"angle": "C5-N7-C8", "value_degrees": 123.8}
{"angle": "C5-N7-C9", "value_degrees": 117.8}
{"angle": "C8-N7-C9", "value_degrees": 116.1}
{"angle": "N7-C9-C10", "value_degrees": 113.2}
{"angle": "C9-C10-N11", "value_degrees": 110.1}

## C#C[C@](Nc1ccccc1)(Oc1nnccc1Cl)S(N)(=O)=O

{"bond": "C1#C2", "length_angstrom": 1.205}
{"bond": "C2-C3", "length_angstrom": 1.466}
{"bond": "C3-N4", "length_angstrom": 1.418}
{"bond": "N4-C5", "length_angstrom": 1.404}
{"bond": "C5:C6", "length_angstrom": 1.397}
{"bond": "C6:C7", "length_angstrom": 1.387}
{"bond": "C7:C8", "length_angstrom": 1.391}
{"bond": "C8:C9", "length_angstrom": 1.389}
{"bond": "C9:C10", "length_angstrom": 1.391}
{"bond": "C3-O11", "length_angstrom": 1.433}
{"bond": "O11-C12", "length_angstrom": 1.340}
{"bond": "C12:N13", "length_angstrom": 1.315}
{"bond": "N13:N14", "length_angstrom": 1.338}
{"bond": "N14:C15", "length_angstrom": 1.320}
{"bond": "C15:C16", "length_angstrom": 1.401}
{"bond": "C16:C17", "length_angstrom": 1.368}
{"bond": "C17-Cl18", "length_angstrom": 1.709}
{"bond": "C3-S19", "length_angstrom": 1.893}
{"bond": "S19-N20", "length_angstrom": 1.614}
{"bond": "S19=O21", "length_angstrom": 1.420}
{"bond": "S19=O22", "length_angstrom": 1.431}
{"bond": "C10:C5", "length_angstrom": 1.395}
{"bond": "C17:C12", "length_angstrom": 1.410}

{"angle": "C1-C2-C3", "value_degrees": 175.0}
{"angle": "C2-C3-N4", "value_degrees": 114.3}
{"angle": "C2-C3-O11", "value_degrees": 111.5}
{"angle": "C2-C3-S19", "value_degrees": 110.6}
{"angle": "N4-C3-O11", "value_degrees": 105.9}
{"angle": "N4-C3-S19", "value_degrees": 104.4}
{"angle": "O11-C3-S19", "value_degrees": 109.7}
{"angle": "C3-N4-C5", "value_degrees": 122.3}
{"angle": "N4-C5-C6", "value_degrees": 118.1}
{"angle": "N4-C5-C10", "value_degrees": 122.6}
{"angle": "C6-C5-C10", "value_degrees": 119.3}
{"angle": "C5-C6-C7", "value_degrees": 120.4}
{"angle": "C6-C7-C8", "value_degrees": 120.4}
{"angle": "C7-C8-C9", "value_degrees": 119.1}